Computed conformers (gas phase, atoms numbered as in the SMILES, hydrogens last, machine-learned potential, ±0.4 kJ/mol)

CN(C)[C@@H]1CNc2noc(C(=O)C[C@@H]3CN(C#N)[C@@H](B(O)O)O3)c21:

conformer: shape | ΔE (kJ/mol)
- 1: C1-N2-C4-C5 -173°; O9-C10-C11-O12 173°; C10-C11-C13-C14 -177°; C11-C13-C14-C15 -65°; N16-C19-B20-O21 17° | 0.0
- 2: C1-N2-C4-C5 56°; O9-C10-C11-O12 174°; C10-C11-C13-C14 -174°; C11-C13-C14-C15 -65°; N16-C19-B20-O21 -20° | 3.5
- 3: C1-N2-C4-C5 -172°; O9-C10-C11-O12 -179°; C10-C11-C13-C14 69°; C11-C13-C14-C15 174°; N16-C19-B20-O21 91° | 11.2
- 4: C1-N2-C4-C5 164°; O9-C10-C11-O12 176°; C10-C11-C13-C14 101°; C11-C13-C14-C15 -68°; N16-C19-B20-O21 -90° | 20.7

CN(C)[C@@H]1CNc2noc(C(=O)C[C@@H]3CN(C#N)[C@H](B(O)O)O3)c21:

- 1: C1-N2-C4-C5 -75°; O9-C10-C11-O12 175°; C10-C11-C13-C14 -93°; C11-C13-C14-C15 60°; N16-C19-B20-O21 74°; hydrogen bond O22-H···O12 2.29 Å | 0.0
- 2: C1-N2-C4-C5 164°; O9-C10-C11-O12 177°; C10-C11-C13-C14 180°; C11-C13-C14-C15 -64°; N16-C19-B20-O21 -123°; hydrogen bond O21-H···O23 2.26 Å | 5.8
- 3: C1-N2-C4-C5 -75°; O9-C10-C11-O12 -179°; C10-C11-C13-C14 71°; C11-C13-C14-C15 174°; N16-C19-B20-O21 -121°; hydrogen bond O21-H···O23 2.26 Å | 10.5
- 4: C1-N2-C4-C5 -73°; O9-C10-C11-O12 173°; C10-C11-C13-C14 -178°; C11-C13-C14-C15 -66°; N16-C19-B20-O21 143° | 27.3

CN(C)[C@@H]1CNc2noc(C(=O)C[C@H]3CN(C#N)[C@@H](B(O)O)O3)c21:

- 1: C1-N2-C4-C5 51°; O9-C10-C11-O12 166°; C10-C11-C13-C14 -89°; C11-C13-C14-C15 -44°; N16-C19-B20-O21 110° | 0.0
- 2: C1-N2-C4-C5 -171°; O9-C10-C11-O12 -16°; C10-C11-C13-C14 -99°; C11-C13-C14-C15 59°; N16-C19-B20-O21 -54°; hydrogen bond O22-H···O23 2.24 Å | 14.3
- 3: C1-N2-C4-C5 -73°; O9-C10-C11-O12 177°; C10-C11-C13-C14 102°; C11-C13-C14-C15 -157°; N16-C19-B20-O21 -34° | 16.0
- 4: C1-N2-C4-C5 -76°; O9-C10-C11-O12 177°; C10-C11-C13-C14 79°; C11-C13-C14-C15 62°; N16-C19-B20-O21 18° | 36.2